**Reaction energies (calculated, isolated molecules, 298.15 K, from a machine-learned potential, ±3 kJ/mol)**

reaction: type | reaction enthalpy (kJ/mol) | ΔG (kJ/mol)
NCc1cc(-c2ccco2)n[nH]1 + ClCl ⇌ NCc1cc(-c2cc(Cl)co2)n[nH]1 + Cl: chlorination of the aromatic ring | -110.3 | -107.8
NCc1cc(-c2ccco2)n[nH]1 + ClCl ⇌ NCc1cc(-c2ccc(Cl)o2)n[nH]1 + Cl: chlorination of the aromatic ring | -112.1 | -109.8
NCc1cc(-c2ccco2)n[nH]1 + O[N+](=O)[O-] ⇌ NCc1cc(-c2ccc([N+](=O)[O-])o2)n[nH]1 + O: nitration of the aromatic ring with nitric acid | -113.3 | -106.9
NCc1cc(-c2ccco2)n[nH]1 + ClCl ⇌ NC(Cl)c1cc(-c2ccco2)n[nH]1 + Cl: chlorination of a saturated carbon | -138.7 | -135.0
CC(C)c1cccc(CCc2ccccc2)c1 + ClCl ⇌ CC(C)c1cccc(CC(Cl)c2ccccc2)c1 + Cl: chlorination of a saturated carbon | -126.7 | -123.9
CC(C)c1cccc(CCc2ccccc2)c1 + ClCl ⇌ CC(C)(Cl)c1cccc(CCc2ccccc2)c1 + Cl: chlorination of a saturated carbon | -131.6 | -125.8
CC(C)c1cccc(CCc2ccccc2)c1 + O[N+](=O)[O-] ⇌ CC(C)c1cc(CCc2ccccc2)cc([N+](=O)[O-])c1 + O: nitration of the aromatic ring with nitric acid | -131.9 | -125.0
CC(C)c1cccc(CCc2ccccc2)c1 + C ⇌ CCC + Cc1cccc(CCc2ccccc2)c1: exchange of groups with methane | 19.3 | 7.7
CN(C)C(=CC(C)(C)C)C1CC1 + [H][H] ⇌ CCCC(=CC(C)(C)C)N(C)C: opening of the three-membered ring with hydrogen | -150.7 | -120.2
CN(C)C(=CC(C)(C)C)C1CC1 + ClCl ⇌ CN(C)C(=CC(C)(C)C)C1CC1Cl + Cl: chlorination of a saturated carbon | -123.3 | -120.7
CN(C)C(=CC(C)(C)C)C1CC1 + O ⇌ CN(C)C(O)(CC(C)(C)C)C1CC1: addition of water to the C=C bond | -45.3 | 6.6
CN(C)C(=CC(C)(C)C)C1CC1 + BrBr ⇌ CN(C)C(Br)(C1CC1)C(Br)C(C)(C)C: addition of bromine to the C=C bond | -96.6 | -45.5
CC(=O)CNC(=O)C(N)S(C)(=O)=O + CN ⇌ CN=C(C)CNC(=O)C(N)S(C)(=O)=O + O: imine formation with methylamine | -0.5 | 3.9
CC(=O)CNC(=O)C(N)S(C)(=O)=O + C ⇌ CC + CS(=O)(=O)C(N)C(=O)NCC=O: exchange of groups with methane | 39.4 | 41.4
CC(=O)CNC(=O)C(N)S(C)(=O)=O + O ⇌ CC(=O)CN + CS(=O)(=O)C(N)C(=O)O: hydrolysis of the C(=O)-N bond | 47.0 | 38.8
CC(=O)CNC(=O)C(N)S(C)(=O)=O + NO ⇌ CC(CNC(=O)C(N)S(C)(=O)=O)=NO + O: oxime formation | -45.3 | -32.2